Conformers of CC(C)[C@H]1CCC[C@H](Cc2ccccc2)N1 (calculated, isolated molecules, atoms numbered as in the SMILES, hydrogens last, from a machine-learned potential, ±0.4 kJ/mol):

| conformer | shape | energy above the lowest (kJ/mol) |
| --- | --- | --- |
| 1 | C1-C2-C4-C5 57°; C7-C8-C9-C10 -180°; C8-C9-C10-C11 107°; C2 on C4 equatorial; C9 on C8 axial | 0.0 |
| 2 | C1-C2-C4-C5 -63°; C7-C8-C9-C10 179°; C8-C9-C10-C11 -72°; C2 on C4 equatorial; C9 on C8 axial | 1.0 |
| 3 | C1-C2-C4-C5 -176°; C7-C8-C9-C10 64°; C8-C9-C10-C11 -102°; C2 on C4 axial; C9 on C8 equatorial | 4.1 |
| 4 | C1-C2-C4-C5 -180°; C7-C8-C9-C10 64°; C8-C9-C10-C11 -105°; C2 on C4 equatorial; C9 on C8 axial | 5.8 |
| 5 | C1-C2-C4-C5 69°; C7-C8-C9-C10 63°; C8-C9-C10-C11 -105°; C2 on C4 equatorial; C9 on C8 axial | 6.1 |